## Conformers (computed, isolated molecules, atoms numbered as in the SMILES, hydrogens last, from a machine-learned potential, ±0.4 kJ/mol)

### O=C(Cc1nccc2ccnc(B(O)O)c12)c1ccccc1

conformer: shape | relative energy (kJ/mol)
1: O1-C2-C3-C4 -90°; C2-C3-C4-N5 -113°; N11-C12-B13-O14 -142°; C12-B13-O14-H29 171°; C12-B13-O15-H30 -2°; hydrogen bond O15-H···N11 2.18 Å | 0.0
2: O1-C2-C3-C4 85°; C2-C3-C4-N5 112°; N11-C12-B13-O14 -25°; C12-B13-O14-H29 2°; C12-B13-O15-H30 -171°; hydrogen bond O14-H···N11 2.18 Å | 0.1
3: O1-C2-C3-C4 -4°; C2-C3-C4-N5 -121°; N11-C12-B13-O14 -152°; C12-B13-O14-H29 175°; C12-B13-O15-H30 -5°; hydrogen bond O15-H···N11 2.08 Å | 1.8
4: O1-C2-C3-C4 -84°; C2-C3-C4-N5 -90°; N11-C12-B13-O14 -76°; C12-B13-O14-H29 175°; C12-B13-O15-H30 17°; hydrogen bond O15-H···O1 1.84 Å | 3.2
5: O1-C2-C3-C4 -120°; C2-C3-C4-N5 30°; N11-C12-B13-O14 -22°; C12-B13-O14-H29 5°; C12-B13-O15-H30 -173°; hydrogen bond O14-H···N11 2.14 Å | 9.4

### O=C(Cc1ncccn1)c1ccc2[nH]ncc2c1

1: O1-C2-C3-C4 -120°; C2-C3-C4-N5 51°; O1-C2-C10-C11 10° | 0.0
2: O1-C2-C3-C4 -122°; C2-C3-C4-N5 -131°; O1-C2-C10-C11 10° | 0.1
3: O1-C2-C3-C4 1°; C2-C3-C4-N5 88°; O1-C2-C10-C11 0° | 1.1
4: O1-C2-C3-C4 -121°; C2-C3-C4-N5 -133°; O1-C2-C10-C11 -168° | 3.1

### O=C(Cc1nccnn1)[C@]12CNCO[C@H]1CCCCO2

1: O1-C2-C3-C4 -13°; C2-C3-C4-N5 -75°; O1-C2-C10-C11 90°; C2 on C10 equatorial; O20 on C10 axial; C16 on C15 equatorial | 0.0
2: O1-C2-C3-C4 -139°; C2-C3-C4-N5 53°; O1-C2-C10-C11 70°; C2 on C10 equatorial; O20 on C10 axial; C16 on C15 equatorial | 1.6
3: O1-C2-C3-C4 28°; C2-C3-C4-N5 -101°; O1-C2-C10-C11 104°; C2 on C10 equatorial; O20 on C10 axial; C16 on C15 equatorial | 3.3
4: O1-C2-C3-C4 -58°; C2-C3-C4-N5 -47°; O1-C2-C10-C11 121°; C2 on C10 axial; O20 on C10 equatorial; C16 on C15 axial | 5.2
5: O1-C2-C3-C4 -20°; C2-C3-C4-N5 98°; O1-C2-C10-C11 101°; C2 on C10 axial; O20 on C10 equatorial; C16 on C15 axial | 7.7

### O=C(Cc1nccnn1)C1CCCC1

1: O1-C2-C3-C4 -14°; C2-C3-C4-N5 -75°; O1-C2-C10-C11 -22° | 0.0
2: O1-C2-C3-C4 -11°; C2-C3-C4-N5 90°; O1-C2-C10-C11 -25° | 0.0
3: O1-C2-C3-C4 14°; C2-C3-C4-N5 73°; O1-C2-C10-C11 -103° | 0.1
4: O1-C2-C3-C4 -142°; C2-C3-C4-N5 70°; O1-C2-C10-C11 10° | 2.6
5: O1-C2-C3-C4 147°; C2-C3-C4-N5 89°; O1-C2-C10-C11 -95° | 3.5

### O=C(Cc1ncco1)[C@H]1CNCC[C@]2([N+](=O)[O-])CCCN[C@H]12

1: O1-C2-C3-C4 -114°; C2-C3-C4-N5 -122°; O1-C2-C9-C10 164°; C13-C14-N15-O16 145°; C13 on C14 axial; N15 on C14 equatorial; C9 on C22 equatorial | 0.0
2: O1-C2-C3-C4 119°; C2-C3-C4-N5 -11°; O1-C2-C9-C10 -45°; C13-C14-N15-O16 139°; C13 on C14 equatorial; N15 on C14 axial; C9 on C22 axial | 8.9
3: O1-C2-C3-C4 129°; C2-C3-C4-N5 -31°; O1-C2-C9-C10 -44°; C13-C14-N15-O16 -45°; C13 on C14 equatorial; N15 on C14 axial; C9 on C22 axial | 9.1
4: O1-C2-C3-C4 -16°; C2-C3-C4-N5 -96°; O1-C2-C9-C10 112°; C13-C14-N15-O16 -72°; C13 on C14 equatorial; N15 on C14 axial; C9 on C22 axial | 9.9
5: O1-C2-C3-C4 3°; C2-C3-C4-N5 101°; O1-C2-C9-C10 -53°; C13-C14-N15-O16 -73°; C13 on C14 equatorial; N15 on C14 axial; C9 on C22 axial | 11.4

### O=C(Cc1ncco1)[C@H]1CNCC[C@]2([N+](=O)[O-])CCCN[C@@H]12

1: O1-C2-C3-C4 97°; C2-C3-C4-N5 14°; O1-C2-C9-C10 -31°; C13-C14-N15-O16 -64°; C13 on C14 equatorial; N15 on C14 axial; C9 on C22 equatorial; hydrogen bond N21-H···O17 2.13 Å | 0.0
2: O1-C2-C3-C4 -179°; C2-C3-C4-N5 -68°; O1-C2-C9-C10 -13°; C13-C14-N15-O16 139°; C13 on C14 equatorial; N15 on C14 axial; C9 on C22 equatorial; hydrogen bond N21-H···O16 2.14 Å | 2.1
3: O1-C2-C3-C4 -174°; C2-C3-C4-N5 -75°; O1-C2-C9-C10 -30°; C13-C14-N15-O16 -64°; C13 on C14 equatorial; N15 on C14 axial; C9 on C22 equatorial; hydrogen bond N21-H···O17 2.17 Å | 3.4
4: O1-C2-C3-C4 102°; C2-C3-C4-N5 4°; O1-C2-C9-C10 -36°; C13-C14-N15-O16 130°; C13 on C14 equatorial; N15 on C14 axial; C9 on C22 equatorial; hydrogen bond N21-H···O16 2.12 Å | 6.7